Conformers, calculated (gas phase, atoms numbered as in the SMILES, hydrogens last, ±0.4 kJ/mol)

**O=C/C=C/C=C/C=C\[SiH3]**

conformer  shape                                                    energy above the lowest (kJ/mol)
1          O1-C2-C3-C4 -180°; C3-C4-C5-C6 -180°; C5-C6-C7-C8 -178°  0.0
2          O1-C2-C3-C4 0°; C3-C4-C5-C6 -180°; C5-C6-C7-C8 -178°     7.6
3          O1-C2-C3-C4 179°; C3-C4-C5-C6 7°; C5-C6-C7-C8 -180°      11.9
4          O1-C2-C3-C4 -180°; C3-C4-C5-C6 180°; C5-C6-C7-C8 -37°    12.3
5          O1-C2-C3-C4 1°; C3-C4-C5-C6 17°; C5-C6-C7-C8 -179°       20.4

**O=C/C=C/C=C\C=C/[SiH3]**

conformer  shape                                                    energy above the lowest (kJ/mol)
1          O1-C2-C3-C4 -180°; C3-C4-C5-C6 -180°; C5-C6-C7-C8 -179°  0.0
2          O1-C2-C3-C4 0°; C3-C4-C5-C6 180°; C5-C6-C7-C8 178°       6.6
3          O1-C2-C3-C4 -179°; C3-C4-C5-C6 -172°; C5-C6-C7-C8 50°    9.1
4          O1-C2-C3-C4 179°; C3-C4-C5-C6 37°; C5-C6-C7-C8 -173°     13.0
5          O1-C2-C3-C4 -1°; C3-C4-C5-C6 172°; C5-C6-C7-C8 -50°      17.1

**O=C/C=C/C=C/C=C\c1ccc([N+](=O)[O-])cc1**

conformer  shape                                                                                          energy above the lowest (kJ/mol)
1          O1-C2-C3-C4 180°; C3-C4-C5-C6 180°; C5-C6-C7-C8 -177°; C7-C8-C9-C10 40°; C11-C12-N13-O14 179°  0.0
2          O1-C2-C3-C4 0°; C3-C4-C5-C6 -180°; C5-C6-C7-C8 -176°; C7-C8-C9-C10 39°; C11-C12-N13-O14 179°   7.2
3          O1-C2-C3-C4 180°; C3-C4-C5-C6 -15°; C5-C6-C7-C8 -175°; C7-C8-C9-C10 39°; C11-C12-N13-O14 178°  12.5
4          O1-C2-C3-C4 180°; C3-C4-C5-C6 17°; C5-C6-C7-C8 -175°; C7-C8-C9-C10 40°; C11-C12-N13-O14 179°   12.5
5          O1-C2-C3-C4 180°; C3-C4-C5-C6 179°; C5-C6-C7-C8 36°; C7-C8-C9-C10 45°; C11-C12-N13-O14 -179°   16.8